## Calculated heats of reaction (isolated molecules, 298.15 K, ±0.5 kcal/mol)

| reaction | reaction enthalpy (kcal/mol) |
| --- | --- |
| ethanol, CCO + COOCCO → COOCC(O)CO + methane, C | -8.3 |
| OCC(O)COOCCl + hydrogen chloride, Cl → COOCC(O)CO + chlorine, ClCl | 31.5 |
| methanol, CO + glycerol, OCC(O)CO → COOCC(O)CO + hydrogen, [H][H] | 67.5 |
| COOC=CCO + water, O → COOCC(O)CO | -12.3 |
| COOCC(O)C(O)Cl + hydrogen chloride, Cl → COOCC(O)CO + chlorine, ClCl | 33.0 |
| methanol, CO + COOCC(C)O → COOCC(O)CO + methane, C | -6.8 |
| C=C(O)COOC + water, O → COOCC(O)CO | -7.2 |
| COOCC(O)C=O + hydrogen, [H][H] → COOCC(O)CO | -19.9 |